# Reaction enthalpies from bond strengths, computed (isolated molecules, 298.15 K, bond dissociation enthalpies in kJ/mol, ±1.9 kJ/mol)

NC(=O)NC1CO1 + O → NO + O=CNC1CO1; broken N-C in NC(=O)NC1CO1 411, O-H in O 496; formed N-O in NO 266, C-H in O=CNC1CO1 395; ΔH 907 - 661 = 246 kJ/mol